# Conformers (computed, gas phase, atoms numbered as in the SMILES, hydrogens last, ±0.4 kJ/mol)

## N[C@@H]1COC[C@H]2CCN[C@@]21OC#CC1CCCCC1

conformer: shape | energy above the lowest (kJ/mol)
1: H20-N1-C2-C3 34°; N9-C10-O11-C12 -60°; N1 on C2 axial; C7 on C6 equatorial; N9 on C10 equatorial; O11 on C10 axial; C13 on C14 equatorial | 0.00
2: H20-N1-C2-C3 34°; N9-C10-O11-C12 20°; N1 on C2 axial; C7 on C6 equatorial; N9 on C10 equatorial; O11 on C10 axial; C13 on C14 equatorial | 6.69
3: H20-N1-C2-C3 174°; N9-C10-O11-C12 -60°; N1 on C2 axial; C7 on C6 equatorial; N9 on C10 equatorial; O11 on C10 axial; C13 on C14 equatorial | 10.71
4: H20-N1-C2-C3 43°; N9-C10-O11-C12 -53° | 14.36
5: H20-N1-C2-C3 73°; N9-C10-O11-C12 -56° | 16.95

## N[C@@H]1COC[C@@H]2CCS[C@@H]21

1: H11-N1-C2-C3 -174°; N1 on C2 equatorial; C7 on C6 equatorial; S9 on C10 axial | 0.00
2: H11-N1-C2-C3 -61°; N1 on C2 equatorial; C7 on C6 equatorial; S9 on C10 axial | 0.03
3: H11-N1-C2-C3 176°; N1 on C2 equatorial; C7 on C6 equatorial; S9 on C10 axial | 5.19
4: H11-N1-C2-C3 -64° | 14.06
5: H11-N1-C2-C3 -173° | 15.09

## N[C@@H]1COC[C@@H]2CCS[C@H]21

1: H11-N1-C2-C3 70°; N1 on C2 equatorial; C7 on C6 equatorial; S9 on C10 equatorial | 0.00
2: H11-N1-C2-C3 -68°; N1 on C2 equatorial; C7 on C6 equatorial; S9 on C10 equatorial | 0.30
3: H11-N1-C2-C3 65° | 21.31
4: H11-N1-C2-C3 -64° | 23.57

## N[C@@H]1COC[C@H]2CCS[C@@H]21

1: H11-N1-C2-C3 165°; N1 on C2 axial; C7 on C6 equatorial; S9 on C10 equatorial | 0.00
2: H11-N1-C2-C3 -67°; N1 on C2 axial; C7 on C6 equatorial; S9 on C10 equatorial | 5.98
3: H11-N1-C2-C3 -81°; N1 on C2 axial; C7 on C6 equatorial; S9 on C10 equatorial | 12.05
4: H11-N1-C2-C3 -180° | 21.57

## N[C@@H]1COCC[C@@H]1Br

1: H9-N1-C2-C3 170°; N1 on C2 axial; Br8 on C7 equatorial | 0.00
2: H9-N1-C2-C3 71°; N1 on C2 equatorial; Br8 on C7 axial | 1.86
3: H9-N1-C2-C3 -175°; N1 on C2 axial; Br8 on C7 equatorial | 7.81
4: H9-N1-C2-C3 28°; N1 on C2 axial; Br8 on C7 equatorial | 10.73
5: H9-N1-C2-C3 167°; N1 on C2 equatorial; Br8 on C7 axial | 11.61

## N[C@@H]1COCC[C@H]1Br

1: H9-N1-C2-C3 -68°; N1 on C2 equatorial; Br8 on C7 equatorial | 0.00
2: H9-N1-C2-C3 50°; N1 on C2 axial; Br8 on C7 axial | 4.88
3: H9-N1-C2-C3 34°; N1 on C2 axial; Br8 on C7 axial | 5.20
4: H9-N1-C2-C3 -65°; N1 on C2 equatorial; Br8 on C7 equatorial | 10.78